**Calculated bond dissociation enthalpies of c1nnnc2[nH]ncc12 (isolated molecules, 298.15 K, ±0.02 eV)**

| bond | radicals formed | bond dissociation enthalpy (eV) |
| --- | --- | --- |
| C-H | [c]1nnnc2[nH]ncc12 + hydrogen atom, [H] | 4.626 |
| N-H | C1=N[N]c2nnncc21 + hydrogen atom, [H] | 4.697 |
| C-H | [c]1n[nH]c2nnncc12 + hydrogen atom, [H] | 5.101 |